Computed tautomers (gas phase, 298.15 K, ±1.7 kJ/mol)

tautomer A: tautomer B, ΔH (A to B) (kJ/mol), ΔG (A to B) (kJ/mol)
CS(=O)C1=C(S)CCC1: CS(=O)C1CCC=C1S, -4.1, -3.8
CS(=O)C1CCCC1=S: CS(=O)C1CCC=C1S, -3.0, -3.4
CC(C)CC=O: CC(C)C=CO, 37.4, 36.7
C=C(O)NC(=C)C1CO1: C=C(NC(C)=O)C1CO1, -99.4, -101.9
C=C(N=C(C)O)C1CO1: C=C(NC(C)=O)C1CO1, -46.2, -49.6
CC(=O)N=C(C)C1CO1: C=C(NC(C)=O)C1CO1, -21.8, -19.0
C=C(O)N=C(C)C1CO1: C=C(NC(C)=O)C1CO1, -86.2, -88.1
COOC(=O)CC(=N)O: COOC(=O)CC(N)=O, -55.2, -56.7
COOC(O)=CC(=N)O: COOC(=O)CC(N)=O, -121.6, -123.7
COOC(=O)C=C(N)O: COOC(=O)CC(N)=O, -30.0, -33.3
COOC(O)=CC(N)=O: COOC(=O)CC(N)=O, -44.4, -45.4
N=C(O)CC(=O)CCO: NC(=O)CC(=O)CCO, -56.7, -53.3
N=C(O)C=C(O)CCO: NC(=O)CC(=O)CCO, -60.1, -60.1
NC(=O)C=C(O)CCO: NC(=O)CC(=O)CCO, 1.1, 2.9
NC(O)=CC(O)=CCO: NC(=O)CC(=O)CCO, -109.7, -108.5
CN=C(CC#N)C(=N)O: CN=C(CC#N)C(N)=O, -44.0, -46.9
COC1=C(O)C1: COC1CC1=O, -92.8, -90.3
COC1C=C1O: COC1CC1=O, -58.0, -57.3
C=C1C=CC=C(CO)N1: Cc1cccc(CO)n1, -98.8, -100.5
NC1CC=C(O)C(N)C1: NC1CCC(=O)C(N)C1, -36.5, -38.6
N=C1CC(N)CCC1O: NC1CCC(=O)C(N)C1, -15.7, -18.5
NC1=CC(N)CCC1O: NC1CCC(=O)C(N)C1, -39.2, -40.5
NC1=C(O)CCC(N)C1: NC1CCC(=O)C(N)C1, -24.6, -25.4
CC(O)=NCP(C)(C)=O: CC(=O)NCP(C)(C)=O, -34.5, -41.2
C=C(O)NCP(C)(C)=O: CC(=O)NCP(C)(C)=O, -98.3, -106.0
CCC=NC=C(O)OC: CCC=NCC(=O)OC, -67.6, -71.2